Tautomeric equilibria, computed (gas phase, 298.15 K, from a machine-learned potential, ±2 kJ/mol):

| tautomer A | tautomer B | ΔH (A to B) (kJ/mol) | ΔG (A to B) (kJ/mol) | B at equilibrium (%) |
| --- | --- | --- | --- | --- |
| C=C(O)c1cscc1C(C)C | CC(=O)c1cscc1C(C)C | -58 | -58 | >99 |
| FC(F)(F)C1=NC2=CCC(S)=CC2=N1 | FC(F)(F)c1nc2ccc(S)cc2[nH]1 | -119 | -120 | >99 |
| FC(F)(F)C1=NC2=CC=C(S)CC2=N1 | FC(F)(F)c1nc2ccc(S)cc2[nH]1 | -125 | -123 | >99 |
| FC(F)(F)c1nc2cc(S)ccc2[nH]1 | FC(F)(F)c1nc2ccc(S)cc2[nH]1 | -1 | -1 | 59 |
| FC(F)(F)c1nc2c([nH]1)=CC(=S)CC=2 | FC(F)(F)c1nc2ccc(S)cc2[nH]1 | -121 | -122 | >99 |
| CC(O)=NCCc1cccc(N)c1 | CC(=O)NCCc1cccc(N)c1 | -52 | -56 | >99 |
| C=C(O)NCCc1cccc(N)c1 | CC(=O)NCCc1cccc(N)c1 | -104 | -108 | >99 |
| COC=C(O)C(=O)C(C)=O | COCC(=O)C(=O)C(C)=O | 17 | 14 | <1 |
| C=C(O)C(=O)C(O)=COC | COCC(=O)C(=O)C(C)=O | -16 | -22 | >99 |
| C=C(O)C(=O)C(=O)COC | COCC(=O)C(=O)C(C)=O | -16 | -22 | >99 |